# Enthalpies of isomers of C16H29NO (calculated, isolated molecules, 298.15 K, ±1.2 kJ/mol)

isomer,relative enthalpy (kJ/mol)
C1CCC(C[C@H]2OCCC[C@H]3NCCC[C@H]32)CC1,24.5
C1CCC(C[C@H]2OCCC[C@H]3NCCC[C@@H]32)CC1,0.0
C1CCC(C[C@H]2OCCC[C@@H]3NCCC[C@@H]23)CC1,40.0